Conformers of C[Si](C)(C)[C@@H]1CC[C@@H](O)c2ccc([C@H](O)c3ncccn3)cc21 (calculated, isolated molecules, atoms numbered as in the SMILES, hydrogens last, ±0.4 kJ/mol):

| conformer | shape | energy above the lowest (kJ/mol) |
| --- | --- | --- |
| 1 | C1-Si2-C5-C6 -33°; C7-C8-O9-H39 92°; C12-C13-C14-O15 28°; C13-C14-O15-H43 -113°; C13-C14-C16-N17 112°; hydrogen bond O15-H···N17 1.99 Å | 0.00 |
| 2 | C1-Si2-C5-C6 -37°; C7-C8-O9-H39 156°; C12-C13-C14-O15 -154°; C13-C14-O15-H43 -109°; C13-C14-C16-N17 -72°; hydrogen bond O15-H···N21 1.99 Å | 2.34 |
| 3 | C1-Si2-C5-C6 -151°; C7-C8-O9-H39 93°; C12-C13-C14-O15 -160°; C13-C14-O15-H43 -106°; C13-C14-C16-N17 105°; hydrogen bond O15-H···N17 2.00 Å | 3.45 |
| 4 | C1-Si2-C5-C6 -35°; C7-C8-O9-H39 86°; C12-C13-C14-O15 -155°; C13-C14-O15-H43 -109°; C13-C14-C16-N17 108°; hydrogen bond O15-H···N17 1.99 Å | 3.49 |